Bond lengths and angles (calculated, gas phase, atoms numbered as in the SMILES, hydrogens last)

COC(=O)CC(=O)/C=C/CCc1ccccc1:

bond,length (Å)
C1-O2,1.433
O2-C3,1.340
C3=O4,1.204
C3-C5,1.509
C5-C6,1.518
C6=O7,1.216
C6-C8,1.472
C8=C9,1.338
C9-C10,1.493
C10-C11,1.539
C11-C12,1.505
C12:C13,1.395
C13:C14,1.392
C14:C15,1.390
C15:C16,1.391
C16:C17,1.390
C17:C12,1.396

angle,value (degrees)
C1-O2-C3,114.5
O2-C3-O4,123.8
O2-C3-C5,110.3
O4-C3-C5,125.9
C3-C5-C6,112.5
C5-C6-O7,119.5
C5-C6-C8,119.8
O7-C6-C8,120.7
C6-C8-C9,124.6
C8-C9-C10,124.0
C9-C10-C11,111.9
C10-C11-C12,112.8
C11-C12-C13,120.9
C11-C12-C17,120.4

COC(=O)CC(=O)/C=C\CCc1ccccc1:

bond,length (Å)
C1-O2,1.434
O2-C3,1.338
C3=O4,1.205
C3-C5,1.508
C5-C6,1.528
C6=O7,1.216
C6-C8,1.477
C8=C9,1.343
C9-C10,1.495
C10-C11,1.539
C11-C12,1.503
C12:C13,1.396
C13:C14,1.389
C14:C15,1.392
C15:C16,1.390
C16:C17,1.392
C17:C12,1.393

angle,value (degrees)
C1-O2-C3,114.4
O2-C3-O4,123.8
O2-C3-C5,111.2
O4-C3-C5,124.9
C3-C5-C6,110.8
C5-C6-O7,120.0
C5-C6-C8,115.9
O7-C6-C8,124.2
C6-C8-C9,124.5
C8-C9-C10,126.9
C9-C10-C11,111.4
C10-C11-C12,111.1
C11-C12-C13,119.8
C11-C12-C17,121.4

COC(=O)CC(=O)/C=C\CN(C)C:

bond,length (Å)
C1-O2,1.432
O2-C3,1.339
C3=O4,1.203
C3-C5,1.502
C5-C6,1.522
C6=O7,1.214
C6-C8,1.476
C8=C9,1.341
C9-C10,1.496
C10-N11,1.456
N11-C12,1.453
N11-C13,1.452

angle,value (degrees)
C1-O2-C3,114.2
O2-C3-O4,124.2
O2-C3-C5,111.1
O4-C3-C5,124.7
C3-C5-C6,110.6
C5-C6-O7,121.5
C5-C6-C8,115.2
O7-C6-C8,123.3
C6-C8-C9,124.0
C8-C9-C10,127.5
C9-C10-N11,110.5
C10-N11-C12,110.3
C10-N11-C13,110.2
C12-N11-C13,109.8